Bond strengths (computed, gas phase, 298.15 K, some bonds left out, ±0.5 kcal/mol):

C=CCN(CC=NO)Cc1nnc(N(C)C2CN2)o1:

bond: radicals formed | bond dissociation enthalpy (kcal/mol)
- C-C: vinyl radical ([CH]=C) + [CH2]N(CC=NO)Cc1nnc(N(C)C2CN2)o1 | 91.1
- C-N: allyl radical ([CH2]C=C) + CN(c1nnc(C[N]CC=NO)o1)C1CN1 | 66.7
- C-N: C=CC[N]Cc1nnc(N(C)C2CN2)o1 + [CH2]C=NO | 66.7
- C-C: [CH2]N(CC=C)Cc1nnc(N(C)C2CN2)o1 + [CH]=NO | 90.3
- N-O: C=CCN(CC=[N])Cc1nnc(N(C)C2CN2)o1 + hydroxyl radical ([OH]) | 61.4
- C-N: C=CC[N]CC=NO + [CH2]c1nnc(N(C)C2CN2)o1 | 66.2
- C-C: [CH2]N(CC=C)CC=NO + CN(c1nn[c]o1)C1CN1 | 106.3
- C-N: C=CCN(CC=NO)Cc1nn[c]o1 + C[N]C1CN1 | 105.1
- C-N: C=CCN(CC=NO)Cc1nnc([N]C2CN2)o1 + methyl radical ([CH3]) | 71.7
- C-N: C=CCN(CC=NO)Cc1nnc([N]C)o1 + [CH]1CN1 | 81.4
- C-H: [CH]=CCN(CC=NO)Cc1nnc(N(C)C2CN2)o1 + hydrogen atom ([H]) | 111.5
- C-H: C=[C]CN(CC=NO)Cc1nnc(N(C)C2CN2)o1 + hydrogen atom ([H]) | 108.7
- C-H: C=C[CH]N(CC=NO)Cc1nnc(N(C)C2CN2)o1 + hydrogen atom ([H]) | 81.8
- C-H: C=CCN([CH]C=NO)Cc1nnc(N(C)C2CN2)o1 + hydrogen atom ([H]) | 79.5
- C-H: C=CCN(C[C]=NO)Cc1nnc(N(C)C2CN2)o1 + hydrogen atom ([H]) | 105.3
- O-H: C=CCN(CC=N[O])Cc1nnc(N(C)C2CN2)o1 + hydrogen atom ([H]) | 83.7
- C-H: C=CCN([CH]c1nnc(N(C)C2CN2)o1)CC=NO + hydrogen atom ([H]) | 81.7
- C-H: [CH2]N(c1nnc(CN(CC=C)CC=NO)o1)C1CN1 + hydrogen atom ([H]) | 95.5
- C-H: C=CCN(CC=NO)Cc1nnc(N(C)[C]2CN2)o1 + hydrogen atom ([H]) | 99.3
- C-H: C=CCN(CC=NO)Cc1nnc(N(C)C2[CH]N2)o1 + hydrogen atom ([H]) | 105.2
- N-H: C=CCN(CC=NO)Cc1nnc(N(C)C2C[N]2)o1 + hydrogen atom ([H]) | 95.7

C[Si](C)(C)c1cc(C2CC2)[nH]n1:

- C-Si: methyl radical ([CH3]) + C[Si](C)c1cc(C2CC2)[nH]n1 | 91.7
- C-Si: C[Si](C)C + [c]1cc(C2CC2)[nH]n1 | 108.8
- C-C: C[Si](C)(C)c1c[c][nH]n1 + [CH]1CC1 | 119.4
- C-H: [CH2][Si](C)(C)c1cc(C2CC2)[nH]n1 + hydrogen atom ([H]) | 101.3
- C-H: C[Si](C)(C)c1[c]c(C2CC2)[nH]n1 + hydrogen atom ([H]) | 119.4
- C-H: C[Si](C)(C)c1cc([C]2CC2)[nH]n1 + hydrogen atom ([H]) | 97.7
- C-H: C[Si](C)(C)c1cc(C2[CH]C2)[nH]n1 + hydrogen atom ([H]) | 108.5
- N-H: C[Si](C)(C)C1=N[N]C(C2CC2)=C1 + hydrogen atom ([H]) | 101.0

Oc1ccccc1S:

- C-O: hydroxyl radical ([OH]) + Sc1[c]cccc1 | 114.2
- C-S: Oc1[c]cccc1 + sulfanyl radical ([SH]) | 90.9
- O-H: [O]c1ccccc1S + hydrogen atom ([H]) | 83.7
- C-H: Oc1[c]cccc1S + hydrogen atom ([H]) | 114.7
- C-H: Oc1c[c]ccc1S + hydrogen atom ([H]) | 112.7
- C-H: Oc1cc[c]cc1S + hydrogen atom ([H]) | 113.7
- C-H: Oc1ccc[c]c1S + hydrogen atom ([H]) | 113.2
- S-H: Oc1ccccc1[S] + hydrogen atom ([H]) | 75.9

CC(=O)N(C)Cc1ccc(N)cc1:

- C-C: methyl radical ([CH3]) + CN([C]=O)Cc1ccc(N)cc1 | 85.9
- C-N: acetyl radical (C[C]=O) + C[N]Cc1ccc(N)cc1 | 92.2
- C-N: CC(=O)[N]Cc1ccc(N)cc1 + methyl radical ([CH3]) | 89.6
- C-N: C[N]C(C)=O + [CH2]c1ccc(N)cc1 | 77.3
- C-C: [CH2]N(C)C(C)=O + Nc1cc[c]cc1 | 96.0
- C-N: CC(=O)N(C)Cc1cc[c]cc1 + amino radical ([NH2]) | 104.1
- C-H: [CH2]C(=O)N(C)Cc1ccc(N)cc1 + hydrogen atom ([H]) | 99.0
- C-H: [CH2]N(Cc1ccc(N)cc1)C(C)=O + hydrogen atom ([H]) | 92.3
- C-H: CC(=O)N(C)[CH]c1ccc(N)cc1 + hydrogen atom ([H]) | 84.7
- C-H: CC(=O)N(C)Cc1[c]cc(N)cc1 + hydrogen atom ([H]) | 112.2
- C-H: CC(=O)N(C)Cc1c[c]c(N)cc1 + hydrogen atom ([H]) | 113.1
- N-H: CC(=O)N(C)Cc1ccc([NH])cc1 + hydrogen atom ([H]) | 90.5

C#CCC(OC)(OC)C(F)F:

- C-C: [C]#C + [CH2]C(OC)(OC)C(F)F | 125.7
- C-C: C#C[CH2] + CO[C](OC)C(F)F | 76.0
- C-O: C#CC[C](OC)C(F)F + methoxy radical (C[O]) | 88.2
- C-O: C#CCC([O])(OC)C(F)F + methyl radical ([CH3]) | 85.4
- C-C: C#CC[C](OC)OC + F[CH]F | 89.7
- C-F: C#CCC([CH]F)(OC)OC + fluorine atom ([F]) | 118.8
- C-H: [C]#CCC(OC)(OC)C(F)F + hydrogen atom ([H]) | 133.6
- C-H: C#C[CH]C(OC)(OC)C(F)F + hydrogen atom ([H]) | 91.2
- C-H: C#CCC(O[CH2])(OC)C(F)F + hydrogen atom ([H]) | 97.6
- C-H: C#CCC(OC)(OC)[C](F)F + hydrogen atom ([H]) | 102.3

CN(C)C=S:

- C-N: C[N]C + [CH]=S | 94.9
- C-H: [CH2]N(C)C=S + hydrogen atom ([H]) | 91.4
- C-H: CN(C)[C]=S + hydrogen atom ([H]) | 91.8

Cc1c(Cl)oc(NO)c1N(OCO)C(=O)C(F)F:

- C-C: methyl radical ([CH3]) + O=C(C(F)F)N(OCO)c1[c]c(Cl)oc1NO | 115.3
- C-Cl: Cc1[c]oc(NO)c1N(OCO)C(=O)C(F)F + chlorine atom ([Cl]) | 102.3
- C-N: Cc1c(N(OCO)C(=O)C(F)F)[c]oc1Cl + [NH]O | 97.2
- N-O: Cc1c(Cl)oc([NH])c1N(OCO)C(=O)C(F)F + hydroxyl radical ([OH]) | 35.7
- C-N: Cc1[c]c(NO)oc1Cl + O=C([N]OCO)C(F)F | 99.0
- N-O: Cc1c(Cl)oc(NO)c1[N]C(=O)C(F)F + [O]CO | 32.9
- C-O: Cc1c(Cl)oc(NO)c1N([O])C(=O)C(F)F + [CH2]O | 67.2
- C-O: [CH2]ON(C(=O)C(F)F)c1c(NO)oc(Cl)c1C + hydroxyl radical ([OH]) | 104.5
- C-N: Cc1c(Cl)oc(NO)c1[N]OCO + O=[C]C(F)F | 68.2
- C-C: Cc1c(Cl)oc(NO)c1N([C]=O)OCO + F[CH]F | 87.4
- C-F: Cc1c(Cl)oc(NO)c1N(OCO)C(=O)[CH]F + fluorine atom ([F]) | 111.2
- C-H: [CH2]c1c(Cl)oc(NO)c1N(OCO)C(=O)C(F)F + hydrogen atom ([H]) | 89.9
- N-H: Cc1c(Cl)oc([N]O)c1N(OCO)C(=O)C(F)F + hydrogen atom ([H]) | 74.8
- O-H: Cc1c(Cl)oc(N[O])c1N(OCO)C(=O)C(F)F + hydrogen atom ([H]) | 74.4
- C-H: Cc1c(Cl)oc(NO)c1N(O[CH]O)C(=O)C(F)F + hydrogen atom ([H]) | 97.1
- C-H: Cc1c(Cl)oc(NO)c1N(OCO)C(=O)[C](F)F + hydrogen atom ([H]) | 99.0

[N-]=[N+]=CC(=O)CCCl:

- C-C: [CH]=[N+]=[N-] + O=[C]CCCl | 89.5
- C-C: [N-]=[N+]=C[C]=O + [CH2]CCl | 82.9
- C-C: [CH2]C(=O)C=[N+]=[N-] + [CH2]Cl | 83.2
- C-Cl: [CH2]CC(=O)C=[N+]=[N-] + chlorine atom ([Cl]) | 84.3
- C-H: [N-]=[N+]=[C]C(=O)CCCl + hydrogen atom ([H]) | 105.6
- C-H: [N-]=[N+]=CC(=O)[CH]CCl + hydrogen atom ([H]) | 93.5
- C-H: [N-]=[N+]=CC(=O)C[CH]Cl + hydrogen atom ([H]) | 97.9